Computed conformers of C=Cc1cncc2c1OCC[C@@H]2S(=O)(=O)Nc1nnn[nH]1 (gas phase, atoms numbered as in the SMILES, hydrogens last, from a machine-learned potential, ±0.004 eV)

conformer,shape,relative energy (eV)
1,C1-C2-C3-C4 28°; C11-C12-S13-O14 -70°; C12-S13-N16-C17 84°; S13-N16-C17-N18 -162°; hydrogen bond N21-H···O14 2.19 Å,0.000
2,C1-C2-C3-C4 31°; C11-C12-S13-O14 -178°; C12-S13-N16-C17 -76°; S13-N16-C17-N18 153°; hydrogen bond N21-H···O14 2.27 Å,0.030
3,C1-C2-C3-C4 29°; C11-C12-S13-O14 172°; C12-S13-N16-C17 79°; S13-N16-C17-N18 -142°; hydrogen bond N21-H···O15 2.22 Å,0.067
4,C1-C2-C3-C4 -29°; C11-C12-S13-O14 171°; C12-S13-N16-C17 81°; S13-N16-C17-N18 -145°; hydrogen bond N21-H···O15 2.21 Å,0.071